Relaxed molecules: calculated positions (Å); atoms in the order of the SMILES, hydrogens last

17
C6H8O2S
O -0.498 2.383 -0.401
C 0.596 2.346 0.110
O 1.279 3.471 0.419
C 1.371 1.151 0.485
C 0.972 -0.112 0.274
C -0.269 -0.576 -0.350
C -0.227 -1.880 -1.116
C -0.890 -1.837 0.220
S -2.659 -2.005 0.252
H 0.712 4.205 0.150
H 2.321 1.340 0.960
H 1.646 -0.897 0.605
H -0.955 0.176 -0.702
H -0.861 -1.944 -1.988
H 0.719 -2.394 -1.188
H -0.363 -2.306 1.040
H -2.893 -1.123 1.230

Bonds of each atom but hydrogen, with their lengths:
O1: C2 1.208
C2: O1 1.208, O3 1.352, C4 1.473
O3: C2 1.352, H10 0.966
C4: C2 1.473, C5 1.341, H11 1.079
C5: C4 1.341, C6 1.464, H12 1.086
C6: C5 1.464, C7 1.513, C8 1.517, H13 1.077
C7: C6 1.513, C8 1.492, H14 1.080, H15 1.079
C8: C6 1.517, C7 1.492, S9 1.777, H16 1.082
S9: C8 1.777, H17 1.338

Double bonds: O1=C2, C4=C5

SMILES: O=C(O)/C=C\[C@H]1C[C@@H]1S

24
C10H9NO4
O 0.893 -3.422 0.148
C 0.956 -2.240 0.372
N 1.307 -1.679 1.583
C 1.346 -0.297 1.595
O 1.515 0.384 2.570
C 1.201 0.152 0.145
C 0.417 1.400 -0.011
C -0.413 2.108 0.793
C -0.903 3.195 -0.003
C -0.333 3.060 -1.222
O 0.480 1.967 -1.252
C 0.649 -1.098 -0.587
C -0.838 -1.007 -0.836
C -1.725 -2.168 -0.818
O -1.669 -1.261 0.296
H 1.443 -2.231 2.415
H 2.222 0.337 -0.206
H -0.632 1.889 1.821
H -1.583 3.971 0.300
H -0.388 3.627 -2.133
H 1.157 -1.275 -1.534
H -1.139 -0.147 -1.421
H -2.646 -2.119 -1.386
H -1.316 -3.149 -0.628

Bonds of each atom but hydrogen, with their lengths:
O1: C2 1.205
C2: O1 1.205, N3 1.380, C12 1.523
N3: C2 1.380, C4 1.383, H16 1.008
C4: N3 1.383, O5 1.201, C6 1.525
O5: C4 1.201
C6: C4 1.525, C7 1.482, C12 1.550, H17 1.095
C7: C6 1.482, C8 1.355, O11 1.366
C8: C7 1.355, C9 1.434, H18 1.074
C9: C8 1.434, C10 1.352, H19 1.075
C10: C9 1.352, O11 1.363, H20 1.074
O11: C7 1.366, C10 1.363
C12: C2 1.523, C6 1.550, C13 1.510, H21 1.089
C13: C12 1.510, C14 1.461, O15 1.427, H22 1.083
C14: C13 1.461, O15 1.438, H23 1.083, H24 1.080
O15: C13 1.427, C14 1.438

Double bonds: O1=C2, C4=O5
Aromatic bonds: C7:C8, C7:O11, C8:C9, C9:C10, C10:O11

SMILES: O=C1NC(=O)[C@H](c2ccco2)[C@@H]1[C@H]1CO1

29
C9H17NO2
C -2.135 -1.966 2.755
C -1.950 -1.894 1.438
C -0.610 -1.912 0.774
C -0.322 -0.625 0.017
C 0.999 -0.697 -0.727
N 1.327 0.526 -1.435
C 0.487 0.708 -2.608
C 2.726 0.512 -1.824
O -0.228 0.428 0.987
C -0.863 1.581 0.710
C -0.553 2.611 1.754
O -1.581 1.752 -0.242
H -3.125 -1.944 3.186
H -1.296 -2.048 3.433
H -2.811 -1.802 0.785
H 0.175 -2.074 1.516
H -0.564 -2.736 0.057
H -1.143 -0.395 -0.660
H 1.784 -0.884 0.009
H 0.970 -1.564 -1.408
H 0.783 1.621 -3.120
H 0.583 -0.133 -3.314
H -0.553 0.814 -2.314
H 3.354 0.432 -0.938
H 2.970 1.441 -2.336
H 2.967 -0.325 -2.498
H 0.482 2.925 1.635
H -1.211 3.464 1.627
H -0.663 2.184 2.746

Bonds of each atom but hydrogen, with their lengths:
C1: C2 1.332, H13 1.080, H14 1.082
C2: C1 1.332, C3 1.496, H15 1.085
C3: C2 1.496, C4 1.521, H16 1.092, H17 1.093
C4: C3 1.521, C5 1.518, O9 1.435, H18 1.089
C5: C4 1.518, N6 1.451, H19 1.092, H20 1.103
N6: C5 1.451, C7 1.454, C8 1.452
C7: N6 1.454, H21 1.088, H22 1.102, H23 1.086
C8: N6 1.452, H24 1.089, H25 1.088, H26 1.101
O9: C4 1.435, C10 1.345
C10: O9 1.345, C11 1.499, O12 1.205
C11: C10 1.499, H27 1.088, H28 1.085, H29 1.086
O12: C10 1.205

Double bonds: C1=C2, C10=O12

SMILES: C=CC[C@H](CN(C)C)OC(C)=O